Computed acidities of CC(=S)OCCO (isolated molecules, 298.15 K, ±0.019 eV)

ion formed	atom	deprotonation enthalpy (eV)
CC(=S)OCC[O-]	O	15.864